# Bond dissociation enthalpy by substituent, computed (gas phase, 298.15 K, from a machine-learned potential, ±0.5 kcal/mol)

{"substituent": "hydroxy", "molecule": "OCOc1cccc(Br)c1", "product": "OCOc1cc[c]c(Br)c1 + [H]", "bond_dissociation_enthalpy_kcal_per_mol": 114.9}
{"substituent": "amino", "molecule": "NCOc1cccc(Br)c1", "product": "NCOc1cc[c]c(Br)c1 + [H]", "bond_dissociation_enthalpy_kcal_per_mol": 115.0}
{"substituent": "ethyl", "molecule": "CCCOc1cccc(Br)c1", "product": "CCCOc1cc[c]c(Br)c1 + [H]", "bond_dissociation_enthalpy_kcal_per_mol": 115.0}
{"substituent": "H", "molecule": "COc1cccc(Br)c1", "product": "COc1cc[c]c(Br)c1 + [H]", "bond_dissociation_enthalpy_kcal_per_mol": 115.0}
{"substituent": "methyl", "molecule": "CCOc1cccc(Br)c1", "product": "CCOc1cc[c]c(Br)c1 + [H]", "bond_dissociation_enthalpy_kcal_per_mol": 115.0}
{"substituent": "carboxy", "molecule": "O=C(O)COc1cccc(Br)c1", "product": "O=C(O)COc1cc[c]c(Br)c1 + [H]", "bond_dissociation_enthalpy_kcal_per_mol": 115.1}
{"substituent": "acetyl", "molecule": "CC(=O)COc1cccc(Br)c1", "product": "CC(=O)COc1cc[c]c(Br)c1 + [H]", "bond_dissociation_enthalpy_kcal_per_mol": 115.2}
{"substituent": "trifluoromethyl", "molecule": "FC(F)(F)COc1cccc(Br)c1", "product": "FC(F)(F)COc1cc[c]c(Br)c1 + [H]", "bond_dissociation_enthalpy_kcal_per_mol": 115.2}

{"substituent": "formyl", "molecule": "COOCC(=O)OCC=O", "product": "COOCC(=O)O[CH]C=O + [H]", "bond_dissociation_enthalpy_kcal_per_mol": 89.0}
{"substituent": "carbamoyl", "molecule": "COOCC(=O)OCC(N)=O", "product": "COOCC(=O)O[CH]C(N)=O + [H]", "bond_dissociation_enthalpy_kcal_per_mol": 94.6}
{"substituent": "mercapto", "molecule": "COOCC(=O)OCS", "product": "COOCC(=O)O[CH]S + [H]", "bond_dissociation_enthalpy_kcal_per_mol": 97.5}
{"substituent": "methoxy", "molecule": "COCOC(=O)COOC", "product": "CO[CH]OC(=O)COOC + [H]", "bond_dissociation_enthalpy_kcal_per_mol": 98.0}
{"substituent": "isopropyl", "molecule": "COOCC(=O)OCC(C)C", "product": "COOCC(=O)O[CH]C(C)C + [H]", "bond_dissociation_enthalpy_kcal_per_mol": 98.7}
{"substituent": "bromo", "molecule": "COOCC(=O)OCBr", "product": "COOCC(=O)O[CH]Br + [H]", "bond_dissociation_enthalpy_kcal_per_mol": 98.8}
{"substituent": "H", "molecule": "COOCC(=O)OC", "product": "[CH2]OC(=O)COOC + [H]", "bond_dissociation_enthalpy_kcal_per_mol": 99.7}

{"substituent": "hydroxy", "molecule": "Cc1ccc2cc(O)oc2c1", "product": "Cc1[c]cc2cc(O)oc2c1 + [H]", "bond_dissociation_enthalpy_kcal_per_mol": 112.9}
{"substituent": "benzyl", "molecule": "Cc1ccc2cc(Cc3ccccc3)oc2c1", "product": "Cc1[c]cc2cc(Cc3ccccc3)oc2c1 + [H]", "bond_dissociation_enthalpy_kcal_per_mol": 113.0}
{"substituent": "tert-butyl", "molecule": "Cc1ccc2cc(C(C)(C)C)oc2c1", "product": "Cc1[c]cc2cc(C(C)(C)C)oc2c1 + [H]", "bond_dissociation_enthalpy_kcal_per_mol": 113.0}
{"substituent": "hydroxymethyl", "molecule": "Cc1ccc2cc(CO)oc2c1", "product": "Cc1[c]cc2cc(CO)oc2c1 + [H]", "bond_dissociation_enthalpy_kcal_per_mol": 113.1}
{"substituent": "H", "molecule": "Cc1ccc2ccoc2c1", "product": "Cc1[c]cc2ccoc2c1 + [H]", "bond_dissociation_enthalpy_kcal_per_mol": 113.1}
{"substituent": "methoxycarbonyl", "molecule": "COC(=O)c1cc2ccc(C)cc2o1", "product": "COC(=O)c1cc2c[c]c(C)cc2o1 + [H]", "bond_dissociation_enthalpy_kcal_per_mol": 113.1}
{"substituent": "acetyl", "molecule": "CC(=O)c1cc2ccc(C)cc2o1", "product": "CC(=O)c1cc2c[c]c(C)cc2o1 + [H]", "bond_dissociation_enthalpy_kcal_per_mol": 113.2}
{"substituent": "methylsulfonyl", "molecule": "Cc1ccc2cc(S(C)(=O)=O)oc2c1", "product": "Cc1[c]cc2cc(S(C)(=O)=O)oc2c1 + [H]", "bond_dissociation_enthalpy_kcal_per_mol": 113.3}